Computed binding of pairs of molecules (gas phase, best geometry found, against the relaxed molecules far apart, ±0.1 kcal/mol)

| pair | energy gained on contact (kcal/mol) | closest contact |
| --- | --- | --- |
| C=C(O)CN with acetaldehyde (CC=O) | 7.2 | H···O 2.14 Å |
| N#CCCl with dimethyl ether (COC) | 5.4 | H···O 2.65 Å |
| NC1=NCCO1 with ethylene (C=C) | 3.3 | H···H 2.57 Å |
| COC1CCC1 with acetic acid (CC(=O)O) | 10.2 | O···H 1.73 Å |

19
C=C(O)CN and CC=O, energy gained on contact 7.2 kcal/mol
C -0.46 1.61 1.04
C -0.33 1.38 -0.27
O -1.41 1.18 -1.07
C 0.98 1.32 -1.00
N 0.86 0.39 -2.12
H -1.44 1.69 1.50
H 0.42 1.77 1.64
H -1.03 0.85 -1.91
H 1.19 2.31 -1.41
H 1.78 1.08 -0.30
H 1.00 -0.56 -1.80
H 1.54 0.59 -2.84
C -0.55 -2.11 1.84
C -0.29 -1.74 0.41
O 0.78 -1.88 -0.14
H -1.34 -2.86 1.88
H -0.91 -1.23 2.37
H 0.36 -2.48 2.31
H -1.15 -1.32 -0.14

15
N#CCCl and COC, energy gained on contact 5.4 kcal/mol
N 1.66 -1.30 -2.09
C 1.31 -1.64 -1.04
C 0.86 -2.06 0.28
Cl 1.43 -3.70 0.66
H -0.22 -2.05 0.31
H 1.25 -1.38 1.03
C -1.12 1.12 1.16
O -0.34 0.58 0.11
C -0.24 1.49 -0.97
H -1.16 0.38 1.95
H -0.67 2.04 1.54
H -2.13 1.34 0.82
H 0.35 1.01 -1.74
H 0.25 2.42 -0.65
H -1.23 1.73 -1.37

18
NC1=NCCO1 and C=C, energy gained on contact 3.3 kcal/mol
N -1.45 -1.99 -0.35
C -1.22 -0.64 -0.41
N -0.70 -0.01 -1.38
C -0.61 1.39 -0.94
C -1.04 1.35 0.54
O -1.55 0.02 0.73
H -1.49 -2.43 -1.25
H -2.18 -2.26 0.29
H -1.28 2.01 -1.54
H 0.40 1.76 -1.05
H -0.20 1.49 1.22
H -1.83 2.05 0.79
C 2.44 -0.20 -0.01
C 1.95 -0.70 1.12
H 1.90 -0.32 -0.94
H 3.38 0.32 -0.03
H 2.47 -0.60 2.06
H 1.01 -1.24 1.14